Distorted molecules, calculated positions (Å) and forces (eV/Å, ±0.009). Atoms in the order of the SMILES, hydrogens last

C=C[C@@H](OC/C=C\c1ccc(F)cc1)S(C)(=O)=O:

Energy above the relaxed shape: 2.742 eV

Positions:
C1 -1.217 4.041 0.977
C2 -1.912 2.867 1.304
C3 -1.735 1.583 0.815
O4 -0.729 1.481 -0.046
C5 -0.928 0.757 -1.221
C6 0.202 0.824 -2.131
C7 1.256 -0.061 -2.374
C8 1.442 -1.451 -1.723
C9 1.055 -1.749 -0.439
C10 1.213 -2.955 0.154
C11 1.692 -3.877 -0.664
F12 1.948 -5.120 -0.181
C13 2.124 -3.621 -1.959
C14 1.972 -2.312 -2.492
S15 -1.576 0.448 2.232
C16 -0.115 0.962 2.939
O17 -1.403 -0.853 1.551
O18 -2.725 0.597 3.166
H19 -1.317 5.015 1.353
H20 -0.423 3.860 0.195
H21 -2.734 3.155 1.959
H22 -2.673 1.245 0.365
H23 -1.835 1.050 -1.719
H24 -1.083 -0.313 -0.931
H25 0.355 1.770 -2.677
H26 1.918 0.202 -3.108
H27 0.610 -0.874 0.242
H28 0.887 -3.235 1.107
H29 2.671 -4.418 -2.596
H30 2.286 -2.165 -3.478
H31 -0.197 1.957 3.344
H32 0.800 0.958 2.175
H33 0.194 0.280 3.738

Forces:
C1 0.960 -4.869 -1.931
C2 -0.071 8.329 1.480
C3 -1.884 -2.146 -0.246
O4 2.749 0.735 -0.537
C5 -0.885 -3.161 0.477
C6 3.678 0.080 -1.558
C7 -4.190 -0.557 3.753
C8 -2.714 7.230 1.319
C9 -1.817 4.320 3.151
C10 -0.981 0.889 0.195
C11 2.521 -3.163 -2.372
F12 -0.292 0.101 -0.030
C13 1.125 -1.013 -1.644
C14 2.509 -6.981 -1.718
S15 -3.139 -2.777 -0.706
C16 3.826 0.014 -0.326
O17 0.134 1.554 1.390
O18 2.566 0.082 -1.722
H19 -0.645 0.798 0.638
H20 -0.695 0.627 0.996
H21 -0.049 -1.130 0.195
H22 -0.263 -0.327 0.151
H23 -0.489 0.562 -0.225
H24 -0.019 0.619 -0.261
H25 -0.452 -0.379 0.189
H26 1.659 0.533 -1.642
H27 1.018 -2.069 -1.717
H28 -0.341 0.086 1.320
H29 -1.225 1.275 1.416
H30 0.378 0.508 -1.217
H31 -0.261 0.274 0.059
H32 -2.294 -0.031 1.249
H33 -0.420 -0.007 -0.129

Bond to hydrogen, length, relaxed length, force on H away from its neighbour:
C1–H19 1.049 1.080 1.031
C1–H20 1.129 1.080 -1.279
C2–H21 1.090 1.082 -0.144
C3–H22 1.094 1.098 0.264
C5–H23 1.075 1.093 0.670
C5–H24 1.119 1.089 -0.657
C6–H25 1.103 1.083 -0.481
C7–H26 1.023 1.084 2.389
C9–H27 1.195 1.079 -2.873
C10–H28 1.045 1.079 1.287
C13–H29 1.158 1.080 -2.236
C14–H30 1.045 1.082 1.333
C16–H31 1.077 1.086 0.295
C16–H32 1.192 1.086 -2.561
C16–H33 1.095 1.087 -0.208

C[C@@H](C[S@@](C)=O)OC(=O)C[N+](=O)[O-]:

Energy above the relaxed shape: 2.354 eV

Positions:
C1 -0.907 0.461 2.317
C2 -0.979 0.066 0.925
C3 -0.573 1.415 0.178
S4 -0.608 1.171 -1.579
C5 -0.215 2.867 -2.016
O6 0.613 0.423 -1.999
O7 -0.007 -0.882 0.654
C8 -0.115 -1.722 -0.289
O9 -1.244 -1.912 -0.882
C10 0.967 -2.476 -0.666
N11 1.889 -2.848 0.594
O12 1.356 -3.473 1.413
O13 3.018 -2.333 0.499
H14 0.065 0.695 2.739
H15 -1.677 1.202 2.723
H16 -1.110 -0.592 2.871
H17 -1.855 -0.264 0.605
H18 0.470 1.731 0.332
H19 -1.279 2.249 0.384
H20 0.692 3.134 -1.434
H21 -0.133 2.946 -3.143
H22 -0.938 3.562 -1.704
H23 1.597 -1.931 -1.398
H24 0.746 -3.378 -1.019

Forces:
C1 -1.676 -3.041 4.872
C2 3.688 4.783 -0.842
C3 -0.252 -0.564 -0.548
S4 -0.290 0.176 -1.616
C5 1.215 -0.150 -0.791
O6 -0.134 -0.088 0.497
O7 2.628 0.944 2.288
C8 -9.112 -0.226 -2.723
O9 3.611 0.686 1.628
C10 6.183 0.659 0.826
N11 1.012 4.256 -5.414
O12 -0.656 -2.168 3.228
O13 -0.755 -1.260 1.291
H14 0.238 0.408 -0.659
H15 0.992 -1.075 -1.039
H16 0.084 2.336 -0.593
H17 -3.965 -1.272 -1.222
H18 -0.297 -0.279 0.664
H19 0.367 -0.660 0.112
H20 -0.105 -0.254 -0.897
H21 0.317 -0.253 1.449
H22 -1.404 0.679 0.415
H23 -0.305 -0.177 0.620
H24 -1.380 -3.458 -1.547

Bond to hydrogen, length, relaxed length, force on H away from its neighbour:
C1–H14 1.085 1.088 0.045
C1–H15 1.143 1.089 -1.734
C1–H16 1.207 1.088 -2.324
C2–H17 0.989 1.089 4.331
C3–H18 1.101 1.093 -0.269
C3–H19 1.112 1.092 -0.707
C5–H20 1.110 1.088 -0.617
C5–H21 1.133 1.086 -1.436
C5–H22 1.050 1.090 1.539
C10–H23 1.109 1.086 -0.670
C10–H24 0.994 1.084 3.996